Heats of reaction, calculated (gas phase, 298.15 K, machine-learned potential, ±3 kJ/mol):

{"reaction": "COC=CC(O)CC(C)=O + [H][H] (hydrogen) → COCCC(O)CC(C)=O", "heat_of_reaction_kj_per_mol": -112, "delta_g_kj_per_mol": -75}
{"reaction": "COC=CC(O)CC(C)=O + Br (hydrogen bromide) → COC(Br)CC(O)CC(C)=O", "heat_of_reaction_kj_per_mol": -80, "delta_g_kj_per_mol": -35}
{"reaction": "COC=CC(O)CC(C)=O → COC=CC(=O)CC(C)=O + [H][H] (hydrogen)", "heat_of_reaction_kj_per_mol": 47, "delta_g_kj_per_mol": 11}
{"reaction": "COC=CC(O)CC(C)=O + C (methane) → CC(=O)CCO + CC=COC", "heat_of_reaction_kj_per_mol": 22, "delta_g_kj_per_mol": 12}
{"reaction": "O=C(CS)Nc1cccc(C2CC2)c1 + ClCl (chlorine) → O=C(CS)Nc1cc(C2CC2)ccc1Cl + Cl (hydrogen chloride)", "heat_of_reaction_kj_per_mol": -127, "delta_g_kj_per_mol": -124}
{"reaction": "O=C(CS)Nc1cccc(C2CC2)c1 + ClCl (chlorine) → O=C(Nc1cccc(C2CC2)c1)C(S)Cl + Cl (hydrogen chloride)", "heat_of_reaction_kj_per_mol": -104, "delta_g_kj_per_mol": -100}
{"reaction": "O=C(CS)Nc1cccc(C2CC2)c1 + [H][H] (hydrogen) → CC(C)c1cccc(NC(=O)CS)c1", "heat_of_reaction_kj_per_mol": -154, "delta_g_kj_per_mol": -121}
{"reaction": "O=C(CS)Nc1cccc(C2CC2)c1 + C (methane) → CC(=O)Nc1cccc(C2CC2)c1 + CS (methanethiol)", "heat_of_reaction_kj_per_mol": 14, "delta_g_kj_per_mol": 2}